**Conformers of C=C[C@@H]1CC[C@@H]2CCC[C@@H](S(N)(=O)=O)[C@@H]2O1, calculated (isolated molecules, atoms numbered as in the SMILES, hydrogens last, ±0.004 eV)**

conformer: shape | relative energy (eV)
1: C1-C2-C3-C4 -11°; C9-C10-S11-N12 -168°; C10-S11-N12-H33 109°; C2 on C3 equatorial; C7 on C6 axial; C10 on C15 equatorial; C5 on C6 equatorial; S11 on C10 axial; O16 on C15 axial | 0.000
2: C1-C2-C3-C4 120°; C9-C10-S11-N12 64°; C10-S11-N12-H33 122°; C2 on C3 equatorial; C7 on C6 axial; C10 on C15 equatorial; C5 on C6 equatorial; S11 on C10 axial; O16 on C15 axial | 0.050
3: C1-C2-C3-C4 -114°; C9-C10-S11-N12 63°; C10-S11-N12-H33 122°; C2 on C3 equatorial; C7 on C6 axial; C10 on C15 equatorial; C5 on C6 equatorial; S11 on C10 axial; O16 on C15 axial | 0.064
4: C1-C2-C3-C4 -11°; C9-C10-S11-N12 -167°; C10-S11-N12-H33 -48°; hydrogen bond N12-H···O16 2.09 Å | 0.160
5: C1-C2-C3-C4 115°; C9-C10-S11-N12 -58°; C10-S11-N12-H33 -116° | 0.218